# Computed reaction enthalpies from bond strengths (gas phase, 298.15 K, bond dissociation enthalpies in kJ/mol, ±1.9 kJ/mol)

COCC=CCN + C (methane) → CCOCC=CCN + [H][H] (hydrogen); broken C-H in COCC=CCN 403, C-H in C (methane) 438; formed C-C in CCOCC=CCN 365, H-H in [H][H] (hydrogen) 435; ΔH 841 - 800 = 41 kJ/mol